## Calculated conformers (gas phase, atoms numbered as in the SMILES, hydrogens last, from a machine-learned potential, ±0.1 kcal/mol)

### CCC/C(=N\C)C1CCC1

conformer	shape	relative energy (kcal/mol)
1	C1-C2-C3-C4 -180°; C2-C3-C4-N5 -92°; C3-C4-C7-C8 77°	0.00
2	C1-C2-C3-C4 -61°; C2-C3-C4-N5 117°; C3-C4-C7-C8 -60°	0.33
3	C1-C2-C3-C4 64°; C2-C3-C4-N5 -117°; C3-C4-C7-C8 -102°	0.35
4	C1-C2-C3-C4 178°; C2-C3-C4-N5 -88°; C3-C4-C7-C8 -69°	0.40

### CN[C@H]1NCN[C@H]1/C=N/O

conformer	shape	relative energy (kcal/mol)
1	C1-N2-C3-N4 65°; N6-C7-C8-N9 16°; C8-N9-O10-H22 177°; hydrogen bond N6-H···N9 2.20 Å	0.00
2	C1-N2-C3-N4 70°; N6-C7-C8-N9 -141°; C8-N9-O10-H22 -177°	0.29
3	C1-N2-C3-N4 64°; N6-C7-C8-N9 -122°; C8-N9-O10-H22 179°	0.91
4	C1-N2-C3-N4 157°; N6-C7-C8-N9 -130°; C8-N9-O10-H22 -178°	1.13
5	C1-N2-C3-N4 -39°; N6-C7-C8-N9 -7°; C8-N9-O10-H22 179°	1.91

### CN[C@H]1NCN[C@H]1/C=N\O

conformer	shape	relative energy (kcal/mol)
1	C1-N2-C3-N4 71°; N6-C7-C8-N9 -167°; C8-N9-O10-H22 177°	0.00
2	C1-N2-C3-N4 75°; N6-C7-C8-N9 -158°; C8-N9-O10-H22 176°	1.26
3	C1-N2-C3-N4 155°; N6-C7-C8-N9 -142°; C8-N9-O10-H22 176°	2.14
4	C1-N2-C3-N4 169°; N6-C7-C8-N9 -130°; C8-N9-O10-H22 177°	2.87
5	C1-N2-C3-N4 -69°; N6-C7-C8-N9 -179°; C8-N9-O10-H22 176°	3.38